Calculated enthalpies of homolysis (gas phase, 298.15 K, ±0.5 kcal/mol)

C#Cc1cccc(C=C)n1:

bond	radicals formed	enthalpy of homolysis (kcal/mol)
C-C	[C]#C + C=Cc1ccc[c]n1	132.6
C-C	C#Cc1ccc[c]n1 + vinyl radical, [CH]=C	112.6
C-H	[C]#Cc1cccc(C=C)n1 + hydrogen atom, [H]	132.4
C-H	C#Cc1[c]ccc(C=C)n1 + hydrogen atom, [H]	114.3
C-H	C#Cc1c[c]cc(C=C)n1 + hydrogen atom, [H]	112.4
C-H	C#Cc1cc[c]c(C=C)n1 + hydrogen atom, [H]	113.2
C-H	C#Cc1cccc([C]=C)n1 + hydrogen atom, [H]	106.5
C-H	[CH]=Cc1cccc(C#C)n1 + hydrogen atom, [H]	111.4

C#Cc1cccc(C=O)n1:

bond	radicals formed	enthalpy of homolysis (kcal/mol)
C-C	[C]#C + O=Cc1ccc[c]n1	133.5
C-C	C#Cc1ccc[c]n1 + formyl radical, [CH]=O	93.8
C-H	[C]#Cc1cccc(C=O)n1 + hydrogen atom, [H]	133.8
C-H	C#Cc1[c]ccc(C=O)n1 + hydrogen atom, [H]	114.3
C-H	C#Cc1c[c]cc(C=O)n1 + hydrogen atom, [H]	112.6
C-H	C#Cc1cc[c]c(C=O)n1 + hydrogen atom, [H]	115.6
C-H	C#Cc1cccc([C]=O)n1 + hydrogen atom, [H]	93.7